## Electron affinities of radicals (calculated, gas phase, 298.15 K, ±0.4 kcal/mol)

radical,anion,electron affinity (kcal/mol)
[NH]CC(=N)Cl,N=C(Cl)C[NH-],37.2